Isomers, calculated (isolated molecules, 298.15 K)

C6H11NO2Si (±0.02 eV)

isomer,ΔH relative to the lowest isomer listed (eV)
CC(=O)N/C=C\C(=O)C[SiH3],0.000
CC(=O)NCC(=O)/C=C\[SiH3],0.496
CC(=O)CC[C@](O)([SiH3])C#N,0.821
N#CCCC(=O)C[C@H](O)[SiH3],0.889
N[C@](O)([SiH3])Cc1ccco1,1.107
C=C(CO/C=C/[SiH3])C(N)=O,1.256
C[Si](C)(C)C1=C[C@H]1[N+](=O)[O-],3.643
C[Si](C)(C)[C@H]1C=C1[N+](=O)[O-],4.668

C14H20NPSi (±0.03 eV)

isomer,ΔH relative to the lowest isomer listed (eV)
CP(C)c1cnc2c([Si](C)(C)C)cccc2c1,0.000
CP(C)c1ccc2c([Si](C)(C)C)cccc2n1,0.096

C9H16S (±0.009 eV)

isomer,ΔH relative to the lowest isomer listed (eV)
CC(C)[C@H]1[C@@H]2CCCS[C@@H]21,0.000
CC(C)[C@H]1[C@H]2CCCS[C@H]21,0.102